**Proton affinities (computed, isolated molecules, 298.15 K, machine-learned potential, ±2 kJ/mol)**

**C[Si](C)(C)c1ccnc(C(F)F)n1**

ion formed: atom, proton affinity (kJ/mol)
C[Si](C)(C)c1ccnc(C(F)F)[nH+]1: N, 922.5
C[Si](C)(C)c1cc[nH+]c(C(F)F)n1: N, 903.2

**C[Si](C)(C)c1ccncn1**

C[Si](C)(C)c1ccnc[nH+]1: N, 936.0
C[Si](C)(C)c1cc[nH+]cn1: N, 919.8

**C[Si](C)(C)c1nccc(C(N)=O)n1**

C[Si](C)(C)c1nccc(C(N)=O)[nH+]1: N, 930.4
C[Si](C)(C)c1nc(C(N)=O)cc[nH+]1: N, 927.4
C[Si](C)(C)c1nccc(C(N)=[OH+])n1: O, 883.8

**C[Si](C)(C)c1ncccn1**

C[Si](C)(C)c1nccc[nH+]1: N, 940.0

**Cc1ccc(-c2ccncn2)cc1**

Cc1ccc(-c2cc[nH+]cn2)cc1: N, 936.3
Cc1ccc(-c2ccnc[nH+]2)cc1: N, 929.6

**Cc1ccc(-c2nccc(C(=O)O)n2)cc1**

Cc1ccc(-c2nccc(C(=O)O)[nH+]2)cc1: N, 920.5
Cc1ccc(-c2nc(C(=O)O)cc[nH+]2)cc1: N, 903.8
Cc1ccc(-c2nccc(C(O)=[OH+])n2)cc1: O, 833.8

**Cc1ccc(-c2nccc(P(C)C)n2)cc1**

Cc1ccc(-c2nc(P(C)C)cc[nH+]2)cc1: N, 955.1
Cc1ccc(-c2nccc(P(C)C)[nH+]2)cc1: N, 953.1
Cc1ccc(-c2nccc([PH+](C)C)n2)cc1: P, 948.0

**Cc1ccc(-c2nccc(S)n2)cc1**

Cc1ccc(-c2nc(S)cc[nH+]2)cc1: N, 942.3
Cc1ccc(-c2nccc(S)[nH+]2)cc1: N, 921.3
Cc1ccc(-c2nccc([SH2+])n2)cc1: S, 766.2